## Bond dissociation enthalpy by substituent, calculated (gas phase, 298.15 K, from a machine-learned potential, ±0.03 eV)

substituent	molecule	product	bond dissociation enthalpy (eV)
isopropyl	CC(C)C(CBr)C(=O)O	CC(C)C([C]=O)CBr + [OH]	4.715
propynyl	CC#CC(CBr)C(=O)O	CC#CC([C]=O)CBr + [OH]	4.738
2-furyl	O=C(O)C(CBr)c1ccco1	O=[C]C(CBr)c1ccco1 + [OH]	4.747
trimethylsilyl	C[Si](C)(C)C(CBr)C(=O)O	C[Si](C)(C)C([C]=O)CBr + [OH]	4.747
H	O=C(O)CCBr	O=[C]CCBr + [OH]	4.750
2-oxopropyl	CC(=O)CC(CBr)C(=O)O	CC(=O)CC([C]=O)CBr + [OH]	4.756
4-methoxyphenyl	COc1ccc(C(CBr)C(=O)O)cc1	COc1ccc(C([C]=O)CBr)cc1 + [OH]	4.762